**Conformers, calculated (isolated molecules, atoms numbered as in the SMILES, hydrogens last, ±0.4 kJ/mol)**

**C(/C=C/c1ccccc1)=N/c1ccccc1**

conformer: shape, energy above the lowest (kJ/mol)
- 1: N10-C1-C2-C3 -179°; C2-C3-C4-C5 2°; C1-N10-C11-C12 66°, 0.0
- 2: N10-C1-C2-C3 -176°; C2-C3-C4-C5 1°; C1-N10-C11-C12 64°, 0.1
- 3: N10-C1-C2-C3 -180°; C2-C3-C4-C5 2°; C1-N10-C11-C12 107°, 0.2
- 4: N10-C1-C2-C3 179°; C2-C3-C4-C5 -6°; C1-N10-C11-C12 91°, 0.6

**C(=C/c1ccccc1)/C=N\c1ccccc1**

- 1: C1-C2-C3-C4 145°; C2-C1-C9-N10 168°; C9-N10-C11-C12 126°, 0.0
- 2: C1-C2-C3-C4 144°; C2-C1-C9-N10 172°; C9-N10-C11-C12 -59°, 0.2
- 3: C1-C2-C3-C4 90°; C2-C1-C9-N10 -180°; C9-N10-C11-C12 92°, 10.0
- 4: C1-C2-C3-C4 137°; C2-C1-C9-N10 -52°; C9-N10-C11-C12 -57°, 11.8

**C(=C\c1ccccc1)/C=N/c1ccccc1**

- 1: C1-C2-C3-C4 -1°; C2-C1-C9-N10 179°; C9-N10-C11-C12 138°, 0.0
- 2: C1-C2-C3-C4 2°; C2-C1-C9-N10 4°; C9-N10-C11-C12 -140°, 11.0
- 3: C1-C2-C3-C4 9°; C2-C1-C9-N10 3°; C9-N10-C11-C12 -41°, 11.2

**O/N=C/c1cc(B(O)O)nnn1**

- 1: H13-O1-N2-C3 179°; N2-C3-C4-C5 -2°; C5-C6-B7-O8 -3°; C6-B7-O8-H16 180°; C6-B7-O9-H17 180°, 0.0
- 2: H13-O1-N2-C3 -179°; N2-C3-C4-C5 -173°; C5-C6-B7-O8 1°; C6-B7-O8-H16 -180°; C6-B7-O9-H17 -179°, 17.1
- 3: H13-O1-N2-C3 0°; N2-C3-C4-C5 1°; C5-C6-B7-O8 1°; C6-B7-O8-H16 180°; C6-B7-O9-H17 -180°, 18.6

**COC(=O)c1ncncc1/N=C\c1ncncn1**

- 1: C1-O2-C3-O4 2°; O2-C3-C5-N6 39°; C9-C10-N11-C12 110°; N11-C12-C13-N14 164°, 0.0
- 2: C1-O2-C3-O4 -1°; O2-C3-C5-N6 133°; C9-C10-N11-C12 -106°; N11-C12-C13-N14 -154°, 8.3

**NC1(N)C[C@@H](Br)C[C@@H]([C@H](Cl)Oc2cccnc2)SCO1**

- 1: H21-N1-C2-N3 -66°; N1-C2-N3-H23 49°; C7-C8-C9-Cl10 -51°; C8-C9-O11-C12 -156°; C9-O11-C12-C13 169°, 0.0
- 2: H21-N1-C2-N3 -60°; N1-C2-N3-H23 54°; C7-C8-C9-Cl10 -171°; C8-C9-O11-C12 -158°; C9-O11-C12-C13 -12°, 0.2
- 3: H21-N1-C2-N3 80°; N1-C2-N3-H23 20°; C7-C8-C9-Cl10 -61°; C8-C9-O11-C12 -161°; C9-O11-C12-C13 -12°, 10.0
- 4: H21-N1-C2-N3 -175°; N1-C2-N3-H23 -56°; C7-C8-C9-Cl10 65°; C8-C9-O11-C12 -61°; C9-O11-C12-C13 157°, 10.1
- 5: H21-N1-C2-N3 -162°; N1-C2-N3-H23 18°; C7-C8-C9-Cl10 63°; C8-C9-O11-C12 -163°; C9-O11-C12-C13 -6°, 11.4